Bond dissociation enthalpies, calculated (isolated molecules, 298.15 K, ±0.6 kcal/mol):

COc1cc(N(C)C)oc1-c1ccccc1

bond: radicals formed | bond dissociation enthalpy (kcal/mol)
C-C: COc1[c]oc(N(C)C)c1 + [c]1ccccc1 | 121.0
C-H: COc1cc(N(C)C)oc1-c1[c]cccc1 + [H] | 113.2
C-H: COc1cc(N(C)C)oc1-c1cc[c]cc1 + [H] | 113.0
C-H: COc1cc(N(C)C)oc1-c1c[c]ccc1 + [H] | 112.2
C-H: COc1[c]c(N(C)C)oc1-c1ccccc1 + [H] | 108.9
C-N: COc1c[c]oc1-c1ccccc1 + C[N]C | 104.9
C-O: C[O] + CN(C)c1c[c]c(-c2ccccc2)o1 | 104.1
C-H: [CH2]Oc1cc(N(C)C)oc1-c1ccccc1 + [H] | 97.2
C-H: [CH2]N(C)c1cc(OC)c(-c2ccccc2)o1 + [H] | 92.1
C-N: C[N]c1cc(OC)c(-c2ccccc2)o1 + [CH3] | 56.0
C-O: [CH3] + CN(C)c1cc([O])c(-c2ccccc2)o1 | 47.5

COc1cc(S)c(C(N)=O)o1

C-H: COc1[c]c(S)c(C(N)=O)o1 + [H] | 121.6
C-C: COc1cc(S)[c]o1 + N[C]=O | 113.9
N-H: COc1cc(S)c(C([NH])=O)o1 + [H] | 113.0
C-O: C[O] + NC(=O)c1o[c]cc1S | 110.6
C-N: COc1cc(S)c([C]=O)o1 + [NH2] | 100.7
C-H: [CH2]Oc1cc(S)c(C(N)=O)o1 + [H] | 99.7
C-S: COc1c[c]c(C(N)=O)o1 + [SH] | 98.6
S-H: COc1cc([S])c(C(N)=O)o1 + [H] | 81.2
C-O: [CH3] + NC(=O)c1oc([O])cc1S | 46.1